Geometry, calculated (isolated molecules, Å, at the energy minimum):

29
C11H15BrN2
H -0.8454 1.4568 -2.6337
H -2.9399 1.8073 -1.3210
H 3.0525 -0.9551 -1.1425
C 0.7535 0.1151 -2.1050
H 2.8099 -0.1209 0.8225
H -2.9833 0.9254 2.6831
H 1.6236 0.7078 1.8170
H 0.2255 -0.0032 3.2436
C -0.6063 0.0927 0.4274
Br 1.2223 -0.3821 -3.9397
C -0.7038 -0.4678 2.9163
H 1.9182 1.2757 0.1881
C -0.7040 0.5294 -2.0791
H 2.4469 -2.0975 -2.1150
C -1.2519 0.1727 1.6726
C -2.4458 1.3384 -0.4770
C 1.8432 0.3795 0.8040
C -1.2375 0.6690 -0.6742
H 0.7693 -1.4605 0.9162
C 1.0126 -1.0434 -1.1441
H -1.2845 -0.2370 -2.5989
C 0.7465 -0.5642 0.2938
N 2.3266 -1.6578 -1.2119
H 1.4140 0.9517 -1.8880
H -1.4222 -0.3801 3.7287
H -0.4996 -1.5272 2.7615
H 0.2812 -1.8229 -1.3764
N -3.0587 1.4451 0.6966
C -2.4630 0.8531 1.7351

Structure: Cc1cncc2c1[C@H](C)[C@H](N)[C@@H](Br)C2

30
C12H13ClF3N
H -3.5657 0.2571 -0.8215
N -1.4989 2.1078 2.5972
Cl 1.5576 -1.8839 0.9835
H 2.1178 0.7782 1.6406
H 0.9807 -2.5876 -1.7514
F 3.3265 0.4909 -1.5257
C 3.1782 -0.4475 -0.5781
C 0.7123 -0.5038 -1.2318
H -1.4036 -0.4040 -1.4881
H 0.5354 2.3494 2.7346
C -0.2600 1.8541 2.1886
H 0.8188 0.4604 -1.7377
C -2.2957 0.6121 0.8802
H -4.3922 0.2072 0.7346
F 3.5621 -1.6067 -1.1033
C 1.4983 0.8112 0.7463
F 4.0332 -0.1550 0.4033
C -2.4848 1.4885 1.9419
C -0.7046 -0.5845 -0.6695
H -0.8956 -1.6058 -0.3265
H 1.8396 1.6610 0.1480
C 0.9307 -1.6186 -2.2465
C -0.9823 0.3686 0.4568
C 1.7283 -0.4508 -0.0794
C 0.0563 1.0047 1.1289
H -3.4897 1.6995 2.2885
H 0.0920 -1.6362 -2.9418
C -3.4689 -0.0508 0.2207
H 1.8414 -1.4793 -2.8225
H -3.3669 -1.1363 0.2301

Structure: Cc1cncc2c1C[C@H](C)[C@@](Cl)(C(F)(F)F)C2